## Calculated acidities (gas phase, 298.15 K, machine-learned potential, ±2 kJ/mol)

### CCCC(=O)C=CCS

ion formed: atom; deprotonation enthalpy (kJ/mol)
- CCCC(=O)C=CC[S-]: S; 1431.2

### CCCC=CC(=O)CN

- CCCC=CC(=O)[CH-]N: C; 1505.6
- CCCC=CC(=O)C[NH-]: N; 1597.5

### CCCC=CC(=O)CS

- CCCC=CC(=O)C[S-]: S; 1433.5
- CCCC=CC(=O)[CH-]S: C; 1469.2